# Calculated electron affinities of radicals (gas phase, 298.15 K, machine-learned potential, ±2 kJ/mol)

radical: anion, electron affinity (kJ/mol)
- CCC1CCC(=O)[C](Br)C1: CCC1CCC(=O)[C-](Br)C1, 193
- CCC1C[CH]C(=O)C(Br)C1: CCC1C[CH-]C(=O)C(Br)C1, 196
- COC1=NC(C2CC2)=C[N]1: COc1nc(C2CC2)c[n-]1, 201